Calculated positions (Å) and forces (eV/Å, ±0.009), distorted molecules. Atoms in the order of the SMILES, hydrogens last

O=C(O)C[C@H](O)/C=C/[C@@H]1CO1

Energy above the relaxed shape: 4.340 eV

Positions:
O1 -0.628 -0.977 2.427
C2 -1.615 -0.287 1.964
O3 -2.113 0.660 2.694
C4 -2.358 -0.584 0.566
C5 -1.201 -1.009 -0.639
O6 -0.550 -2.150 -0.199
C7 -0.285 0.213 -0.683
C8 0.991 0.162 -0.580
C9 1.823 1.392 -0.950
C10 3.309 1.024 -1.542
O11 3.148 1.428 -0.088
H12 -1.614 0.479 3.405
H13 -2.976 -1.433 0.704
H14 -2.816 0.288 0.422
H15 -1.771 -1.173 -1.576
H16 -0.235 -1.997 0.513
H17 -0.728 1.166 -0.983
H18 1.516 -0.899 -0.542
H19 1.367 2.198 -1.122
H20 3.568 -0.019 -1.813
H21 3.738 1.942 -2.055

Forces:
O1 -3.453 2.345 -1.907
C2 3.053 -4.941 -1.778
O3 -3.105 1.387 -3.607
C4 5.207 -2.383 1.129
C5 -1.592 2.027 2.788
O6 -6.481 -3.205 -15.003
C7 -3.537 -0.360 -1.328
C8 4.893 -0.965 -1.030
C9 7.682 -9.937 2.330
C10 -2.862 3.218 2.121
O11 -1.720 -0.665 -2.971
H12 2.713 0.034 5.181
H13 -0.787 -0.604 0.188
H14 -2.279 3.149 -1.338
H15 0.576 -0.072 0.617
H16 6.344 2.976 14.556
H17 -0.278 -0.229 0.337
H18 -0.883 2.526 0.332
H19 -3.066 6.582 -1.278
H20 -0.168 0.928 0.449
H21 -0.257 -1.812 0.216

Bond to hydrogen, length, relaxed length, force on H away from its neighbour:
O3–H12 0.887 0.967 5.670
C4–H13 1.059 1.091 0.968
C4–H14 0.995 1.088 4.001
C5–H15 1.109 1.092 -0.807
O6–H16 0.793 0.966 16.154
C7–H17 1.093 1.087 -0.180
C8–H18 1.184 1.083 -2.644
C9–H19 0.942 1.085 7.350
C10–H20 1.108 1.083 -1.022
C10–H21 1.136 1.082 -1.659

C=C[C@H](F)S/C=C/[S@](C)=O

Energy above the relaxed shape: 0.315 eV

Positions:
C1 2.420 -0.444 1.801
C2 1.254 -0.682 2.416
C3 0.317 -1.713 1.993
F4 0.829 -2.504 1.019
S5 -1.302 -1.017 1.455
C6 -0.810 0.114 0.246
C7 -1.580 0.726 -0.572
S8 -0.868 1.930 -1.708
C9 -1.298 1.051 -3.226
O10 0.597 1.830 -1.560
H11 3.064 0.312 2.112
H12 2.728 -1.051 0.933
H13 0.987 -0.070 3.235
H14 0.010 -2.324 2.800
H15 0.293 0.349 0.133
H16 -2.665 0.653 -0.579
H17 -0.909 1.717 -4.046
H18 -0.771 0.114 -3.184
H19 -2.400 1.017 -3.277

Forces:
C1 -1.023 -1.722 -1.070
C2 1.592 0.446 -0.772
C3 -1.066 0.541 -0.675
F4 0.309 -0.322 -0.431
S5 0.101 -0.260 0.301
C6 3.753 -0.928 1.421
C7 -2.462 1.749 -2.157
S8 -0.372 -0.183 0.268
C9 -0.019 1.558 -0.421
O10 0.292 -0.026 0.015
H11 0.871 1.112 0.532
H12 -0.204 0.415 0.597
H13 -0.497 0.401 0.794
H14 -0.258 -0.753 0.927
H15 -1.152 -0.443 0.343
H16 0.112 0.014 -0.119
H17 -0.381 -0.811 0.722
H18 -0.124 -0.440 -0.195
H19 0.527 -0.348 -0.081

Bond to hydrogen, length, relaxed length, force on H away from its neighbour:
C1–H11 1.041 1.080 1.506
C1–H12 1.103 1.080 -0.755
C2–H13 1.057 1.082 0.973
C3–H14 1.058 1.090 1.217
C6–H15 1.133 1.086 -1.247
C7–H16 1.087 1.083 -0.112
C9–H17 1.126 1.086 -1.137
C9–H18 1.076 1.088 0.315
C9–H19 1.104 1.089 -0.512

O=C(CC(F)(F)F)SCc1ccc(Cl)cc1

Energy above the relaxed shape: 1.419 eV

Positions:
O1 -0.748 -2.037 -0.717
C2 0.117 -2.157 0.103
C3 1.239 -3.128 0.000
C4 2.169 -2.699 -1.201
F5 2.621 -1.458 -0.971
F6 3.178 -3.482 -1.286
F7 1.561 -2.744 -2.411
S8 0.170 -1.275 1.622
C9 -1.225 -0.241 1.425
C10 -1.096 0.991 0.699
C11 -1.092 1.148 -0.645
C12 -0.860 2.369 -1.332
C13 -0.460 3.404 -0.485
Cl14 -0.182 4.960 -1.288
C15 -0.401 3.343 0.882
C16 -0.631 2.208 1.483
H17 0.858 -4.161 -0.321
H18 1.870 -3.219 0.866
H19 -1.674 -0.113 2.476
H20 -2.077 -0.853 0.857
H21 -1.445 0.254 -1.229
H22 -0.917 2.339 -2.380
H23 -0.132 4.274 1.408
H24 -0.624 2.047 2.621

Forces:
O1 -0.322 0.029 -0.567
C2 -0.215 -0.046 0.928
C3 0.493 -1.645 -2.931
C4 -2.154 0.713 0.762
F5 -0.160 0.044 -0.408
F6 1.983 -1.459 0.036
F7 0.020 0.433 0.913
S8 0.916 -0.270 0.165
C9 -4.655 -2.192 0.717
C10 2.841 4.723 2.092
C11 -1.540 -1.449 -2.192
C12 0.666 -0.894 3.313
C13 -0.686 0.818 -3.672
Cl14 0.059 -0.394 0.477
C15 1.161 3.598 -0.019
C16 -2.155 -5.997 2.327
H17 0.329 1.463 0.674
H18 0.099 0.122 0.368
H19 0.821 0.076 -1.469
H20 1.857 0.777 1.181
H21 0.599 0.997 0.378
H22 0.023 0.653 -1.038
H23 -0.140 -0.696 -0.187
H24 0.163 0.596 -1.847

Bond to hydrogen, length, relaxed length, force on H away from its neighbour:
C3–H17 1.147 1.088 -1.616
C3–H18 1.075 1.089 0.344
C9–H19 1.150 1.089 -1.655
C9–H20 1.193 1.088 -2.287
C11–H21 1.125 1.081 -1.177
C12–H22 1.050 1.080 1.016
C15–H23 1.103 1.079 -0.711
C16–H24 1.149 1.083 -1.911

O=C(O)CCC([SiH3])=S

Energy above the relaxed shape: 0.367 eV

Positions:
O1 0.498 1.199 1.059
C2 1.200 1.173 0.078
O3 2.399 1.777 0.029
C4 0.862 0.483 -1.212
C5 -0.524 -0.149 -1.161
C6 -0.604 -1.223 -0.096
Si7 -1.586 -0.971 1.497
S8 0.201 -2.627 -0.269
H9 2.539 2.184 0.894
H10 1.620 -0.281 -1.395
H11 0.941 1.210 -2.019
H12 -0.729 -0.606 -2.129
H13 -1.181 0.530 -0.997
H14 -2.533 -2.097 1.604
H15 -2.344 0.294 1.448
H16 -0.669 -0.989 2.646

Forces:
O1 0.009 -0.009 -0.027
C2 -0.013 0.017 0.017
O3 -0.007 0.001 0.004
C4 0.113 -0.109 -0.004
C5 4.150 -4.302 -1.030
C6 0.068 -0.067 -0.040
Si7 0.002 -0.010 0.010
S8 0.000 -0.018 0.024
H9 -0.001 -0.005 -0.006
H10 -0.011 0.036 -0.001
H11 -0.003 0.013 -0.015
H12 0.064 -0.067 -0.027
H13 -4.361 4.514 1.111
H14 -0.004 -0.001 0.002
H15 -0.003 0.007 -0.008
H16 -0.003 0.004 -0.009

Bond to hydrogen, length, relaxed length, force on H away from its neighbour:
O3–H9 0.966 0.966 -0.008
C4–H10 1.092 1.092 -0.033
C4–H11 1.089 1.089 0.020
C5–H12 1.090 1.090 0.040
C5–H13 0.959 1.090 6.374
Si7–H14 1.475 1.475 0.003
Si7–H15 1.476 1.476 0.008
Si7–H16 1.470 1.470 -0.009